Acidities (computed, gas phase, 298.15 K, ±1.9 kJ/mol):

CC(=O)C=NCS

| ion formed | atom | deprotonation enthalpy (kJ/mol) |
| --- | --- | --- |
| CC(=O)C=NC[S-] | S | 1432.8 |
| [CH2-]C(=O)C=NCS | C | 1486.0 |

CC(=O)CN=CC#N

| ion formed | atom | deprotonation enthalpy (kJ/mol) |
| --- | --- | --- |
| CC(=O)[CH-]N=CC#N | C | 1380.7 |
| [CH2-]C(=O)CN=CC#N | C | 1468.6 |